# Bond lengths and angles, computed (gas phase, atoms numbered as in the SMILES, hydrogens last)

## COC(=O)[C@H](C[C@]12C[C@H]1C[C@@H]1CCCC[C@H]1N2)C(=O)c1nnns1

| bond | length (Å) |
| --- | --- |
| C1-O2 | 1.432 |
| O2-C3 | 1.341 |
| C3=O4 | 1.203 |
| C3-C5 | 1.513 |
| C5-C6 | 1.531 |
| C6-C7 | 1.513 |
| C7-C8 | 1.512 |
| C8-C9 | 1.505 |
| C9-C10 | 1.506 |
| C10-C11 | 1.523 |
| C11-C12 | 1.526 |
| C12-C13 | 1.523 |
| C13-C14 | 1.525 |
| C14-C15 | 1.524 |
| C15-C16 | 1.521 |
| C16-N17 | 1.466 |
| C5-C18 | 1.525 |
| C18=O19 | 1.213 |
| C18-C20 | 1.494 |
| C20:N21 | 1.307 |
| N21:N22 | 1.356 |
| N22:N23 | 1.283 |
| N23:S24 | 1.668 |
| C9-C7 | 1.498 |
| C16-C11 | 1.528 |
| S24:C20 | 1.698 |
| N17-C7 | 1.447 |

| angle | value (degrees) |
| --- | --- |
| C1-O2-C3 | 114.3 |
| O2-C3-O4 | 124.1 |
| O2-C3-C5 | 109.7 |
| O4-C3-C5 | 126.2 |
| C3-C5-C6 | 114.5 |
| C3-C5-C18 | 115.2 |
| C6-C5-C18 | 109.2 |
| C5-C6-C7 | 113.5 |
| C6-C7-C8 | 116.6 |
| C6-C7-C9 | 119.1 |
| C6-C7-N17 | 112.8 |
| C8-C7-C9 | 60.0 |
| C8-C7-N17 | 119.6 |
| C9-C7-N17 | 119.3 |

## CC(C)(C)CNS(=O)(=O)CC1CC1

| bond | length (Å) |
| --- | --- |
| C1-C2 | 1.526 |
| C2-C3 | 1.526 |
| C2-C4 | 1.525 |
| C2-C5 | 1.532 |
| C5-N6 | 1.459 |
| N6-S7 | 1.626 |
| S7=O8 | 1.428 |
| S7=O9 | 1.428 |
| S7-C10 | 1.781 |
| C10-C11 | 1.500 |
| C11-C12 | 1.502 |
| C12-C13 | 1.503 |
| C13-C11 | 1.505 |

| angle | value (degrees) |
| --- | --- |
| C1-C2-C3 | 109.6 |
| C1-C2-C4 | 110.0 |
| C1-C2-C5 | 110.0 |
| C3-C2-C4 | 110.0 |
| C3-C2-C5 | 107.4 |
| C4-C2-C5 | 109.8 |
| C2-C5-N6 | 112.5 |
| C5-N6-S7 | 120.9 |
| N6-S7-O8 | 107.1 |
| N6-S7-O9 | 106.1 |
| N6-S7-C10 | 106.9 |
| O8-S7-O9 | 121.8 |
| O8-S7-C10 | 106.8 |
| O9-S7-C10 | 107.3 |